Computed torsional energies (gas phase, the rest relaxed at each angle, atoms numbered as in the SMILES, hydrogens last, machine-learned potential, ±0.1 kcal/mol)

C=C(C)CC#CC=O:

{"c1_c2_c4_c5_angle_degrees": -165, "torsional_energy_kcal_per_mol": 2.1}
{"c1_c2_c4_c5_angle_degrees": -150, "torsional_energy_kcal_per_mol": 1.2}
{"c1_c2_c4_c5_angle_degrees": -135, "torsional_energy_kcal_per_mol": 0.5}
{"c1_c2_c4_c5_angle_degrees": -120, "torsional_energy_kcal_per_mol": 0.2}
{"c1_c2_c4_c5_angle_degrees": -105, "torsional_energy_kcal_per_mol": 0.5}
{"c1_c2_c4_c5_angle_degrees": -90, "torsional_energy_kcal_per_mol": 1.2}
{"c1_c2_c4_c5_angle_degrees": -75, "torsional_energy_kcal_per_mol": 2.2}
{"c1_c2_c4_c5_angle_degrees": -60, "torsional_energy_kcal_per_mol": 2.5}
{"c1_c2_c4_c5_angle_degrees": -45, "torsional_energy_kcal_per_mol": 2.0}
{"c1_c2_c4_c5_angle_degrees": -30, "torsional_energy_kcal_per_mol": 1.0}
{"c1_c2_c4_c5_angle_degrees": -15, "torsional_energy_kcal_per_mol": 0.3}
{"c1_c2_c4_c5_angle_degrees": 0, "torsional_energy_kcal_per_mol": 0.0}
{"c1_c2_c4_c5_angle_degrees": 15, "torsional_energy_kcal_per_mol": 0.3}
{"c1_c2_c4_c5_angle_degrees": 30, "torsional_energy_kcal_per_mol": 1.0}
{"c1_c2_c4_c5_angle_degrees": 45, "torsional_energy_kcal_per_mol": 2.0}
{"c1_c2_c4_c5_angle_degrees": 60, "torsional_energy_kcal_per_mol": 2.5}
{"c1_c2_c4_c5_angle_degrees": 75, "torsional_energy_kcal_per_mol": 2.2}
{"c1_c2_c4_c5_angle_degrees": 90, "torsional_energy_kcal_per_mol": 1.2}
{"c1_c2_c4_c5_angle_degrees": 105, "torsional_energy_kcal_per_mol": 0.5}
{"c1_c2_c4_c5_angle_degrees": 120, "torsional_energy_kcal_per_mol": 0.2}
{"c1_c2_c4_c5_angle_degrees": 135, "torsional_energy_kcal_per_mol": 0.5}
{"c1_c2_c4_c5_angle_degrees": 150, "torsional_energy_kcal_per_mol": 1.2}
{"c1_c2_c4_c5_angle_degrees": 165, "torsional_energy_kcal_per_mol": 2.1}
{"c1_c2_c4_c5_angle_degrees": 180, "torsional_energy_kcal_per_mol": 2.6}

C=CC1=CCCS1(=O)=O:

{"c1_c2_c3_c4_angle_degrees": -165, "torsional_energy_kcal_per_mol": 0.3}
{"c1_c2_c3_c4_angle_degrees": -150, "torsional_energy_kcal_per_mol": 1.0}
{"c1_c2_c3_c4_angle_degrees": -135, "torsional_energy_kcal_per_mol": 2.1}
{"c1_c2_c3_c4_angle_degrees": -120, "torsional_energy_kcal_per_mol": 3.1}
{"c1_c2_c3_c4_angle_degrees": -105, "torsional_energy_kcal_per_mol": 3.7}
{"c1_c2_c3_c4_angle_degrees": -90, "torsional_energy_kcal_per_mol": 3.7}
{"c1_c2_c3_c4_angle_degrees": -75, "torsional_energy_kcal_per_mol": 3.2}
{"c1_c2_c3_c4_angle_degrees": -60, "torsional_energy_kcal_per_mol": 2.4}
{"c1_c2_c3_c4_angle_degrees": -45, "torsional_energy_kcal_per_mol": 1.8}
{"c1_c2_c3_c4_angle_degrees": -30, "torsional_energy_kcal_per_mol": 1.6}
{"c1_c2_c3_c4_angle_degrees": -15, "torsional_energy_kcal_per_mol": 1.8}
{"c1_c2_c3_c4_angle_degrees": 0, "torsional_energy_kcal_per_mol": 2.0}
{"c1_c2_c3_c4_angle_degrees": 15, "torsional_energy_kcal_per_mol": 1.8}
{"c1_c2_c3_c4_angle_degrees": 30, "torsional_energy_kcal_per_mol": 1.6}
{"c1_c2_c3_c4_angle_degrees": 45, "torsional_energy_kcal_per_mol": 1.8}
{"c1_c2_c3_c4_angle_degrees": 60, "torsional_energy_kcal_per_mol": 2.4}
{"c1_c2_c3_c4_angle_degrees": 75, "torsional_energy_kcal_per_mol": 3.2}
{"c1_c2_c3_c4_angle_degrees": 90, "torsional_energy_kcal_per_mol": 3.7}
{"c1_c2_c3_c4_angle_degrees": 105, "torsional_energy_kcal_per_mol": 3.7}
{"c1_c2_c3_c4_angle_degrees": 120, "torsional_energy_kcal_per_mol": 3.1}
{"c1_c2_c3_c4_angle_degrees": 135, "torsional_energy_kcal_per_mol": 2.1}
{"c1_c2_c3_c4_angle_degrees": 150, "torsional_energy_kcal_per_mol": 1.0}
{"c1_c2_c3_c4_angle_degrees": 165, "torsional_energy_kcal_per_mol": 0.3}
{"c1_c2_c3_c4_angle_degrees": 180, "torsional_energy_kcal_per_mol": 0.0}

C=CCC1C=CCC=C1:

{"c2_c3_c4_c5_angle_degrees": -165, "torsional_energy_kcal_per_mol": 0.6}
{"c2_c3_c4_c5_angle_degrees": -150, "torsional_energy_kcal_per_mol": 1.6}
{"c2_c3_c4_c5_angle_degrees": -135, "torsional_energy_kcal_per_mol": 2.8}
{"c2_c3_c4_c5_angle_degrees": -120, "torsional_energy_kcal_per_mol": 3.4}
{"c2_c3_c4_c5_angle_degrees": -105, "torsional_energy_kcal_per_mol": 2.8}
{"c2_c3_c4_c5_angle_degrees": -90, "torsional_energy_kcal_per_mol": 1.4}
{"c2_c3_c4_c5_angle_degrees": -75, "torsional_energy_kcal_per_mol": 0.2}
{"c2_c3_c4_c5_angle_degrees": -60, "torsional_energy_kcal_per_mol": 0.0}
{"c2_c3_c4_c5_angle_degrees": -45, "torsional_energy_kcal_per_mol": 0.9}
{"c2_c3_c4_c5_angle_degrees": -30, "torsional_energy_kcal_per_mol": 2.6}
{"c2_c3_c4_c5_angle_degrees": -15, "torsional_energy_kcal_per_mol": 4.4}
{"c2_c3_c4_c5_angle_degrees": 0, "torsional_energy_kcal_per_mol": 5.3}
{"c2_c3_c4_c5_angle_degrees": 15, "torsional_energy_kcal_per_mol": 4.4}
{"c2_c3_c4_c5_angle_degrees": 30, "torsional_energy_kcal_per_mol": 2.6}
{"c2_c3_c4_c5_angle_degrees": 45, "torsional_energy_kcal_per_mol": 0.9}
{"c2_c3_c4_c5_angle_degrees": 60, "torsional_energy_kcal_per_mol": 0.0}
{"c2_c3_c4_c5_angle_degrees": 75, "torsional_energy_kcal_per_mol": 0.2}
{"c2_c3_c4_c5_angle_degrees": 90, "torsional_energy_kcal_per_mol": 1.4}
{"c2_c3_c4_c5_angle_degrees": 105, "torsional_energy_kcal_per_mol": 2.8}
{"c2_c3_c4_c5_angle_degrees": 120, "torsional_energy_kcal_per_mol": 3.4}
{"c2_c3_c4_c5_angle_degrees": 135, "torsional_energy_kcal_per_mol": 2.8}
{"c2_c3_c4_c5_angle_degrees": 150, "torsional_energy_kcal_per_mol": 1.6}
{"c2_c3_c4_c5_angle_degrees": 165, "torsional_energy_kcal_per_mol": 0.6}
{"c2_c3_c4_c5_angle_degrees": 180, "torsional_energy_kcal_per_mol": 0.5}

C=C(C)c1ccncc1:

{"c1_c2_c4_c5_angle_degrees": -165, "torsional_energy_kcal_per_mol": 0.1}
{"c1_c2_c4_c5_angle_degrees": -150, "torsional_energy_kcal_per_mol": 0.0}
{"c1_c2_c4_c5_angle_degrees": -135, "torsional_energy_kcal_per_mol": 0.3}
{"c1_c2_c4_c5_angle_degrees": -120, "torsional_energy_kcal_per_mol": 1.0}
{"c1_c2_c4_c5_angle_degrees": -105, "torsional_energy_kcal_per_mol": 1.8}
{"c1_c2_c4_c5_angle_degrees": -90, "torsional_energy_kcal_per_mol": 2.1}
{"c1_c2_c4_c5_angle_degrees": -75, "torsional_energy_kcal_per_mol": 1.7}
{"c1_c2_c4_c5_angle_degrees": -60, "torsional_energy_kcal_per_mol": 1.0}
{"c1_c2_c4_c5_angle_degrees": -45, "torsional_energy_kcal_per_mol": 0.3}
{"c1_c2_c4_c5_angle_degrees": -30, "torsional_energy_kcal_per_mol": 0.0}
{"c1_c2_c4_c5_angle_degrees": -15, "torsional_energy_kcal_per_mol": 0.1}
{"c1_c2_c4_c5_angle_degrees": 0, "torsional_energy_kcal_per_mol": 0.2}
{"c1_c2_c4_c5_angle_degrees": 15, "torsional_energy_kcal_per_mol": 0.1}
{"c1_c2_c4_c5_angle_degrees": 30, "torsional_energy_kcal_per_mol": 0.0}
{"c1_c2_c4_c5_angle_degrees": 45, "torsional_energy_kcal_per_mol": 0.3}
{"c1_c2_c4_c5_angle_degrees": 60, "torsional_energy_kcal_per_mol": 1.0}
{"c1_c2_c4_c5_angle_degrees": 75, "torsional_energy_kcal_per_mol": 1.7}
{"c1_c2_c4_c5_angle_degrees": 90, "torsional_energy_kcal_per_mol": 2.1}
{"c1_c2_c4_c5_angle_degrees": 105, "torsional_energy_kcal_per_mol": 1.8}
{"c1_c2_c4_c5_angle_degrees": 120, "torsional_energy_kcal_per_mol": 1.0}
{"c1_c2_c4_c5_angle_degrees": 135, "torsional_energy_kcal_per_mol": 0.3}
{"c1_c2_c4_c5_angle_degrees": 150, "torsional_energy_kcal_per_mol": 0.0}
{"c1_c2_c4_c5_angle_degrees": 165, "torsional_energy_kcal_per_mol": 0.1}
{"c1_c2_c4_c5_angle_degrees": 180, "torsional_energy_kcal_per_mol": 0.2}